Conformers (calculated, isolated molecules, atoms numbered as in the SMILES, hydrogens last, from a machine-learned potential, ±0.4 kJ/mol)

CC[C@@H]1CCN[C@H](NC(=O)N[C@@H]2CCCCNN2)S1:

conformer  shape                                                                                                                                                                          ΔE (kJ/mol)
1          C1-C2-C3-C4 -177°; N6-C7-N8-C9 -70°; C7-N8-C9-O10 -142°; N8-C9-N11-C12 -162°; C9-N11-C12-C13 -159°; C2 on C3 equatorial; N8 on C7 equatorial; hydrogen bond N11-H···N6 2.05 Å  0.0
2          C1-C2-C3-C4 -65°; N6-C7-N8-C9 76°; C7-N8-C9-O10 8°; N8-C9-N11-C12 -170°; C9-N11-C12-C13 -174°; C2 on C3 equatorial; N8 on C7 equatorial                                        1.8
3          C1-C2-C3-C4 -175°; N6-C7-N8-C9 164°; C7-N8-C9-O10 -178°; N8-C9-N11-C12 179°; C9-N11-C12-C13 -167°; C2 on C3 equatorial; N8 on C7 equatorial                                    10.9
4          C1-C2-C3-C4 58°; N6-C7-N8-C9 149°; C7-N8-C9-O10 -15°; N8-C9-N11-C12 26°; C9-N11-C12-C13 -175°; C2 on C3 equatorial; N8 on C7 equatorial                                        20.4
5          C1-C2-C3-C4 67°; N6-C7-N8-C9 71°; C7-N8-C9-O10 1°; N8-C9-N11-C12 29°; C9-N11-C12-C13 48°                                                                                       22.9

CC[C@@H]1CCN[C@H](NC(=O)N[C@H]2CCCCNN2)S1:

conformer  shape                                                                                                                                                                      ΔE (kJ/mol)
1          C1-C2-C3-C4 -64°; N6-C7-N8-C9 90°; C7-N8-C9-O10 13°; N8-C9-N11-C12 -169°; C9-N11-C12-C13 73°; C2 on C3 equatorial; N8 on C7 equatorial                                     0.0
2          C1-C2-C3-C4 -66°; N6-C7-N8-C9 113°; C7-N8-C9-O10 -5°; N8-C9-N11-C12 23°; C9-N11-C12-C13 161°; C2 on C3 equatorial; N8 on C7 equatorial                                     5.6
3          C1-C2-C3-C4 -67°; N6-C7-N8-C9 75°; C7-N8-C9-O10 155°; N8-C9-N11-C12 -170°; C9-N11-C12-C13 117°; C2 on C3 equatorial; N8 on C7 equatorial; hydrogen bond N11-H···N6 2.06 Å  7.1
4          C1-C2-C3-C4 -176°; N6-C7-N8-C9 149°; C7-N8-C9-O10 -16°; N8-C9-N11-C12 167°; C9-N11-C12-C13 79°; C2 on C3 equatorial; N8 on C7 equatorial                                   15.0
5          C1-C2-C3-C4 -171°; N6-C7-N8-C9 116°; C7-N8-C9-O10 -7°; N8-C9-N11-C12 170°; C9-N11-C12-C13 78°                                                                              20.5

C/C=C/OC(F)(F)F:

conformer  shape                                ΔE (kJ/mol)
1          C2-C3-O4-C5 -179°; C3-O4-C5-F6 180°  0.0
2          C2-C3-O4-C5 0°; C3-O4-C5-F6 61°      5.0

C=C/C=C(/CF)C(=O)C#CC:

conformer  shape                                                  ΔE (kJ/mol)
1          C1-C2-C3-C4 -179°; C3-C4-C5-F6 1°; C3-C4-C7-O8 179°    0.0
2          C1-C2-C3-C4 -180°; C3-C4-C5-F6 115°; C3-C4-C7-O8 -19°  1.9
3          C1-C2-C3-C4 -180°; C3-C4-C5-F6 115°; C3-C4-C7-O8 148°  5.6
4          C1-C2-C3-C4 179°; C3-C4-C5-F6 113°; C3-C4-C7-O8 150°   5.7

C=CC/C=C/OCc1ccc(Cl)cc1:

conformer  shape                                                                                   ΔE (kJ/mol)
1          C1-C2-C3-C4 119°; C2-C3-C4-C5 118°; C4-C5-O6-C7 0°; C5-O6-C7-C8 72°; O6-C7-C8-C9 -146°  0.0
2          C1-C2-C3-C4 -11°; C2-C3-C4-C5 116°; C4-C5-O6-C7 2°; C5-O6-C7-C8 -74°; O6-C7-C8-C9 148°  0.8
3          C1-C2-C3-C4 117°; C2-C3-C4-C5 117°; C4-C5-O6-C7 0°; C5-O6-C7-C8 -180°; O6-C7-C8-C9 88°  1.0
4          C1-C2-C3-C4 -8°; C2-C3-C4-C5 116°; C4-C5-O6-C7 1°; C5-O6-C7-C8 179°; O6-C7-C8-C9 121°   1.5
5          C1-C2-C3-C4 124°; C2-C3-C4-C5 -118°; C4-C5-O6-C7 -3°; C5-O6-C7-C8 74°; O6-C7-C8-C9 32°  2.9

O=C(O)C[SiH2]S:

conformer  shape                                                                     ΔE (kJ/mol)
1          O1-C2-O3-H7 0°; O1-C2-C4-Si5 -3°; C2-C4-Si5-S6 64°; C4-Si5-S6-H12 -63°    0.0
2          O1-C2-O3-H7 -2°; O1-C2-C4-Si5 75°; C2-C4-Si5-S6 50°; C4-Si5-S6-H12 61°    1.6
3          O1-C2-O3-H7 2°; O1-C2-C4-Si5 -84°; C2-C4-Si5-S6 -57°; C4-Si5-S6-H12 177°  3.3
4          O1-C2-O3-H7 0°; O1-C2-C4-Si5 0°; C2-C4-Si5-S6 -178°; C4-Si5-S6-H12 -70°   5.8
5          O1-C2-O3-H7 0°; O1-C2-C4-Si5 0°; C2-C4-Si5-S6 179°; C4-Si5-S6-H12 180°    6.9